**Computed heats of reaction (gas phase, 298.15 K, ±0.6 kcal/mol)**

reaction: ΔH (kcal/mol), ΔG (kcal/mol)
C=CC1CCCC(S)O1 + ClCl -> C=CC1(Cl)CCCC(S)O1 + Cl: -34.2, -33.4
C=CC1CCCC(S)O1 + ClCl -> C=CC1OC(S)CCC1Cl + Cl: -30.6, -30.1
C=CC1CCCC(S)O1 + Cl -> SC1CCCC(CCCl)O1: -17.5, -6.6
C=CC1CCCC(S)O1 + C -> C=C + CC1CCCC(S)O1: 2.9, 2.1
CC(C)CSCCN + OO -> CC(C)CS(=O)CCN + O: -52.3, -51.0
CC(C)CSCCN + C -> CC + CCCSCCN: 4.9, 3.6
CC(C)CSCCN + ClCl -> CC(C)C(Cl)SCCN + Cl: -29.9, -29.2
CC(C)CSCCN + C -> CCN + CSCC(C)C: 4.2, 1.5
FC(F)(F)OC=CBr + [H][H] -> FC(F)(F)OCCBr: -32.5, -24.2
FC(F)(F)OC=CBr + Br -> FC(F)(F)OCC(Br)Br: -14.7, -3.7
FC(F)(F)OC=CBr + Br -> FC(F)(F)OC(Br)CBr: -17.8, -6.8
FC(F)(F)OC=CBr + Cl -> FC(F)(F)OC(Cl)CBr: -16.5, -5.5
COCN(C)C(C)=O + C -> CC + COCN(C)C=O: 6.2, 5.2
COCN(C)C(C)=O + ClCl -> CC(=O)N(C)COCCl + Cl: -32.8, -31.3
COCN(C)C(C)=O + ClCl -> COCN(C)C(=O)CCl + Cl: -24.6, -23.7
COCN(C)C(C)=O + O -> CC(=O)O + CNCOC: 4.5, 3.0
NCCC(=NO)C1CC1 + ClCl -> NCCC(=NO)C1CC1Cl + Cl: -28.6, -27.7
NCCC(=NO)C1CC1 + C -> CC(=NO)C1CC1 + CCN: 2.3, 0.2
NCCC(=NO)C1CC1 + ClCl -> NC(Cl)CC(=NO)C1CC1 + Cl: -35.8, -34.8
NCCC(=NO)C1CC1 + C -> CCCN + ON=CC1CC1: 7.0, 4.6
C=CCOC(=O)OCO -> C=CCOC(=O)OC=O + [H][H]: 14.6, 5.3
C=CCOC(=O)OCO + O -> CC(O)COC(=O)OCO: -14.5, -3.2
C=CCOC(=O)OCO + Br -> CC(Br)COC(=O)OCO: -19.7, -8.8
C=CCOC(=O)OCO + C=CC=C -> O=C(OCO)OCC1CC=CCC1: -41.3, -26.2
N#CCC(O)CS -> N#CC=CCS + O: 11.5, 0.0
N#CCC(O)CS + C -> CCS + N#CCCO: 7.9, 5.4
N#CCC(O)CS -> N#CCC(=O)CS + [H][H]: 19.1, 10.0
CC=NC(=O)CC1CO1 + [H][H] -> CCNC(=O)CC1CO1: -33.7, -24.5
CC=NC(=O)CC1CO1 + O -> CC=NC(=O)CC(O)CO: -24.3, -12.7
CC=NC(=O)CC1CO1 + ClCl -> CC=NC(=O)CC1OC1Cl + Cl: -31.2, -30.2
CC=NC(=O)CC1CO1 + C -> C=NC(=O)CC1CO1 + CC: 9.4, 9.3